Acidities, calculated (gas phase, 298.15 K, ±0.5 kcal/mol):

C#CC1CCN(Cc2ccccc2)CC1

ion formed	atom	deprotonation enthalpy (kcal/mol)
[C-]#CC1CCN(Cc2ccccc2)CC1	C	378.4

C#Cc1nccc(O)n1

ion formed	atom	deprotonation enthalpy (kcal/mol)
C#Cc1nccc([O-])n1	O	333.9
[C-]#Cc1nccc(O)n1	C	365.2

C#Cc1cc(OC(C)=O)ccn1

ion formed	atom	deprotonation enthalpy (kcal/mol)
C#Cc1cc(OC([CH2-])=O)ccn1	C	352.4
[C-]#Cc1cc(OC(C)=O)ccn1	C	365.8